Electron affinities of radicals, calculated (isolated molecules, 298.15 K, machine-learned potential, ±0.02 eV)

radical: anion, electron affinity (eV)
[CH2]S(=O)(=O)c1cccc(C(=O)OCN)c1: [CH2-]S(=O)(=O)c1cccc(C(=O)OCN)c1, 2.565
C=Cc1ccc(C([O])=O)s1: C=Cc1ccc(C(=O)[O-])s1, 3.827
[O]c1cc(Cl)ccc1C(F)(F)F: [O-]c1cc(Cl)ccc1C(F)(F)F, 3.204
CSc1cccc(B([O])O)c1N: CSc1cccc(B([O-])O)c1N, 3.775
CSc1cccc(B(O)O)c1[NH]: CSc1cccc(B(O)O)c1[NH-], 2.452